**Vibrations (computed, gas phase, harmonic)**

C=C(C)c1ccnc(Oc2ccccc2)n1, C13H12N2O

Harmonic vibrations (cm^-1): 11, 36, 55, 57, 146, 172, 178, 235, 251, 332, 377, 406, 411, 419, 450, 488, 514, 538, 613, 624, 658, 662, 703, 727, 764, 786, 808, 842, 857, 859, 921, 937, 960, 982, 988, 1002, 1006, 1010, 1022, 1034, 1043, 1071, 1091, 1126, 1171, 1180, 1207, 1232, 1257, 1318, 1324, 1345, 1354, 1409, 1435, 1440, 1488, 1490, 1493, 1506, 1530, 1601, 1622, 1646, 1648, 1685, 3034, 3096, 3134, 3155, 3176, 3185, 3193, 3203, 3209, 3214, 3234, 3254
Zero-point energy: 139.6 kcal/mol
Entropy at 298.15 K (vibrations below 60 cm^-1 counted as 60): 485.7 J/(mol K)
Rotational constants (GHz): 0.913, 0.368, 0.289

C=C[C@@H](OC/C=C\CC#N)OC(C)=O, C10H13NO3

Harmonic vibrations (cm^-1): 18, 21, 37, 60, 76, 84, 94, 106, 150, 186, 230, 269, 284, 321, 343, 358, 436, 472, 524, 543, 554, 598, 616, 652, 678, 760, 910, 926, 940, 947, 964, 969, 996, 1005, 1013, 1018, 1034, 1052, 1074, 1102, 1125, 1178, 1237, 1278, 1289, 1314, 1318, 1328, 1369, 1386, 1412, 1431, 1448, 1456, 1462, 1479, 1487, 1504, 1702, 1720, 1785, 2297, 3067, 3068, 3071, 3073, 3119, 3143, 3148, 3157, 3163, 3177, 3183, 3184, 3261
Zero-point energy: 136.2 kcal/mol
Entropy at 298.15 K (vibrations below 60 cm^-1 counted as 60): 531.4 J/(mol K)
Rotational constants (GHz): 0.955, 0.404, 0.308

COC(=O)c1ccc2ccc(C3CC3)cc2n1, C14H13NO2

Harmonic vibrations (cm^-1): 33, 46, 82, 96, 108, 150, 169, 171, 217, 267, 275, 313, 338, 369, 397, 432, 486, 490, 547, 583, 617, 629, 671, 699, 771, 787, 794, 801, 823, 833, 835, 876, 895, 907, 940, 964, 977, 980, 1002, 1016, 1050, 1057, 1076, 1127, 1134, 1165, 1171, 1185, 1192, 1206, 1226, 1228, 1242, 1278, 1319, 1362, 1374, 1380, 1426, 1472, 1476, 1477, 1492, 1497, 1506, 1519, 1551, 1607, 1642, 1674, 1771, 3065, 3146, 3147, 3150, 3173, 3175, 3182, 3183, 3190, 3192, 3228, 3232, 3246
Zero-point energy: 150.9 kcal/mol
Entropy at 298.15 K (vibrations below 60 cm^-1 counted as 60): 503.6 J/(mol K)
Rotational constants (GHz): 1.202, 0.219, 0.189

CO[C@@](O)(CBr)S(C)(=O)=O, C4H9BrO4S

Harmonic vibrations (cm^-1): 60, 82, 111, 144, 175, 191, 207, 240, 277, 306, 326, 350, 363, 378, 498, 523, 552, 600, 675, 730, 796, 836, 963, 983, 1004, 1074, 1120, 1136, 1172, 1184, 1231, 1252, 1280, 1351, 1356, 1422, 1450, 1462, 1465, 1478, 1510, 1520, 3042, 3069, 3116, 3123, 3165, 3174, 3193, 3202, 3672
Zero-point energy: 89.5 kcal/mol
Entropy at 298.15 K (vibrations below 60 cm^-1 counted as 60): 450.4 J/(mol K)
Rotational constants (GHz): 1.190, 0.653, 0.538

CCn1nnc2c1[C@@]1(S)SCN(C(F)F)[C@@H]1[C@@H](C)[C@@H]2Cl, C11H15ClF2N4S2

Harmonic vibrations (cm^-1): 27, 43, 59, 73, 75, 91, 127, 148, 154, 167, 177, 200, 217, 229, 243, 263, 286, 308, 313, 336, 364, 369, 394, 427, 429, 454, 498, 537, 566, 586, 641, 660, 680, 702, 709, 740, 782, 796, 808, 850, 876, 904, 934, 950, 962, 986, 1001, 1026, 1070, 1071, 1102, 1105, 1117, 1134, 1135, 1148, 1189, 1218, 1229, 1240, 1272, 1277, 1291, 1299, 1312, 1324, 1357, 1357, 1365, 1383, 1391, 1410, 1422, 1425, 1443, 1463, 1494, 1501, 1502, 1506, 1510, 1517, 1537, 1602, 2660, 2993, 3041, 3049, 3060, 3080, 3085, 3090, 3118, 3129, 3134, 3136, 3150, 3158, 3174
Zero-point energy: 167.2 kcal/mol
Entropy at 298.15 K (vibrations below 60 cm^-1 counted as 60): 599.8 J/(mol K)
Rotational constants (GHz): 0.359, 0.255, 0.178

CCn1nnc2c1[C@@]1(S)SCN(C(F)F)[C@@H]1[C@H](C)[C@@H]2Cl, C11H15ClF2N4S2

Harmonic vibrations (cm^-1): 20, 43, 57, 70, 76, 104, 113, 133, 142, 175, 176, 187, 208, 226, 245, 258, 265, 286, 293, 302, 347, 371, 380, 425, 443, 499, 526, 544, 565, 610, 634, 676, 694, 709, 724, 763, 791, 800, 817, 859, 870, 894, 935, 950, 976, 982, 992, 1019, 1041, 1078, 1083, 1111, 1121, 1135, 1150, 1166, 1208, 1216, 1226, 1258, 1268, 1280, 1284, 1315, 1323, 1334, 1357, 1359, 1382, 1389, 1392, 1408, 1413, 1422, 1438, 1448, 1497, 1498, 1499, 1514, 1516, 1518, 1540, 1599, 2691, 2943, 3046, 3049, 3052, 3054, 3075, 3080, 3125, 3132, 3136, 3139, 3139, 3143, 3147
Zero-point energy: 167.1 kcal/mol
Entropy at 298.15 K (vibrations below 60 cm^-1 counted as 60): 603.7 J/(mol K)
Rotational constants (GHz): 0.341, 0.250, 0.174